Geometry (computed, isolated molecules, Å, at the energy minimum)

C=C(CO)CO/C=C\C=O, C7H10O3:

20
C=C(CO)CO/C=C\C=O
H 0.800 -0.072 2.263
H -1.950 -1.870 0.475
H 1.604 -2.879 0.689
H -1.377 -0.569 -0.566
H 0.964 1.862 -2.620
H -1.653 0.826 1.016
O -1.487 2.311 -0.454
H -0.102 -3.428 0.244
O 0.726 0.930 0.533
H 2.063 -0.557 1.105
H -1.055 3.148 -2.221
C 0.111 -1.388 0.724
C 1.009 -0.295 1.220
O -1.813 -0.053 1.382
C -1.317 -0.984 0.445
H 2.024 0.424 -0.982
C 0.511 1.765 -1.645
C -0.755 2.459 -1.415
C 1.134 0.997 -0.733
C 0.563 -2.628 0.541

Rotational constants (GHz): 2.074, 0.994, 0.802

CS(=O)(=O)[C@@H]1CO[C@@H](Nc2c[nH]cn2)S1, C7H11N3O3S2:

26
CS(=O)(=O)[C@@H]1CO[C@@H](Nc2c[nH]cn2)S1
H -2.051 2.705 3.237
C -1.247 2.014 0.234
O 1.985 -3.128 0.710
N -0.421 3.117 1.917
H 0.702 3.096 0.076
H 0.946 -2.394 -2.561
C -0.176 2.782 0.606
H -0.032 -3.162 -1.265
H 0.165 3.684 2.502
C -1.615 2.573 2.263
H -2.489 1.322 -1.150
S 0.968 0.343 -1.415
C -0.154 -0.936 0.622
H -1.237 -0.162 -2.283
O -1.106 -0.907 -0.427
H 1.419 -3.991 -1.908
H -0.240 -1.899 1.118
H -0.336 -0.137 1.340
O 3.268 -1.980 -1.081
C 1.223 -0.754 -0.013
H 1.938 -0.322 0.689
C -0.859 0.160 -1.316
S 2.015 -2.304 -0.466
N -2.140 1.891 1.271
C 0.963 -3.030 -1.682
N -1.490 1.416 -1.019

Rotational constants (GHz): 1.110, 0.294, 0.285

CS(=O)(=O)[C@@H]1CO[C@H](Nc2c[nH]cn2)S1, C7H11N3O3S2:

26
CS(=O)(=O)[C@@H]1CO[C@H](Nc2c[nH]cn2)S1
H 3.346 2.222 -0.283
O 1.618 -0.618 -1.396
C 1.948 0.030 1.159
H -1.174 -1.066 1.905
N -3.897 0.633 -1.292
H -0.405 -1.220 -0.895
H 2.595 -2.050 1.348
C 1.797 -1.392 1.689
S 0.310 0.729 1.312
H 3.034 1.746 -1.975
S 2.578 0.008 -0.529
C -3.836 0.892 0.031
C -2.848 -0.210 -1.604
H -2.671 -0.577 -2.596
H -4.580 0.986 -1.934
H 1.796 -1.347 2.780
C -0.453 -0.988 1.097
C -2.202 -0.410 -0.411
H 2.677 0.594 1.739
C 2.657 1.719 -0.955
H 1.658 2.141 -0.901
O 0.587 -1.917 1.193
N -2.818 0.282 0.600
H -4.542 1.529 0.534
N -1.089 -1.204 -0.149
O 3.915 -0.510 -0.466

Rotational constants (GHz): 1.012, 0.311, 0.287

C=C[C@@]1(Cl)NC[C@@H](C=O)[C@H]1SCO, C8H12ClNO2S:

25
C=C[C@@]1(Cl)NC[C@@H](C=O)[C@H]1SCO
H -0.295 -1.284 1.172
H 0.279 0.613 -2.346
N -1.497 1.175 -0.329
Cl -2.102 0.253 2.159
H -2.159 0.197 -2.065
C 2.214 -1.994 0.670
C -1.886 -0.036 -1.036
C 0.336 -0.447 -2.045
H 0.716 3.834 1.472
H -0.759 -1.932 -1.002
H 0.278 1.679 2.521
H 3.306 -1.976 0.633
H -2.236 1.848 -0.183
O 1.647 -2.822 -0.302
H -2.720 -0.557 -0.557
C 0.157 3.073 0.949
O 1.090 -1.206 -2.609
H -0.184 3.289 -0.052
C -0.083 1.898 1.526
H 1.763 -2.429 -1.178
S 1.741 -0.241 0.566
C -0.603 -0.858 -0.934
C -0.844 0.796 0.863
C -0.056 -0.486 0.475
H 1.896 -2.386 1.633

Rotational constants (GHz): 0.885, 0.481, 0.445

CC(C)(CS(N)(=O)=O)c1c(O)nnnc1/C=C(\S)c1ncncn1, C12H15N7O3S2:

39
CC(C)(CS(N)(=O)=O)c1c(O)nnnc1/C=C(\S)c1ncncn1
C 2.515 1.742 0.008
N 1.726 0.733 -2.297
N -2.931 -1.032 -1.774
H -1.349 0.621 -1.443
H -0.298 3.094 2.557
O 1.263 -1.671 3.374
C 0.848 0.778 -1.264
H 0.005 3.650 0.912
O 3.082 2.159 1.149
H 0.098 0.733 3.199
N 2.930 1.221 -2.182
H -1.746 1.482 1.892
C 1.164 1.359 -0.035
N -1.923 -3.146 -2.113
O -0.365 -1.588 1.490
C -1.224 1.266 0.958
N 2.064 -1.363 1.041
H 2.842 -1.839 1.476
C -0.521 -1.212 -1.888
H 1.773 0.904 2.666
H 1.737 -1.830 0.200
H 1.669 -1.387 -2.530
C -4.099 -1.660 -1.813
C 0.357 2.977 1.694
H -1.610 1.953 0.205
C 0.772 0.622 2.347
C -3.152 -3.657 -2.117
H -4.986 -1.052 -1.694
H 1.360 3.267 1.981
N 3.342 1.702 -1.027
S 0.842 -1.144 2.115
N -4.283 -2.971 -1.981
H -1.456 0.246 0.680
C -0.419 0.087 -1.553
C -1.866 -1.826 -1.940
C 0.268 1.518 1.197
S 0.799 -2.344 -2.175
H -3.236 -4.728 -2.245
H 4.007 2.337 0.928

Rotational constants (GHz): 0.328, 0.162, 0.145

CP(C)[C@@H]1[C@@H]2C[C@@H](/C=N/O)C[C@@H]2SCC[C@@H]1C(F)(F)F, C13H21F3NOPS:

41
CP(C)[C@@H]1[C@@H]2C[C@@H](/C=N/O)C[C@@H]2SCC[C@@H]1C(F)(F)F
C -2.913 0.405 0.832
C -0.632 -0.613 -2.225
C 2.467 0.682 0.777
H -1.917 -3.218 0.831
H 0.283 2.431 2.947
C 1.440 1.748 1.158
H 0.569 1.738 -0.793
C -2.241 -2.252 1.218
H 2.782 -0.928 -2.993
H -3.889 0.219 1.280
S 2.363 -1.630 -0.797
H 1.162 0.137 5.101
H -0.648 1.928 0.461
C -0.704 -0.874 -0.698
P -2.500 -1.078 -0.171
H 0.624 -0.731 -3.961
C 0.647 -1.089 -2.928
H 3.222 0.512 1.541
C 1.649 -0.590 0.492
C 0.983 1.682 2.581
O 0.779 0.872 4.619
H 2.975 1.004 -0.134
H -2.200 0.591 1.636
F 0.026 1.610 -2.876
C -1.014 0.768 -2.734
H -3.190 -2.398 1.733
C 1.977 -0.696 -2.296
H 1.686 -1.245 1.363
C 0.280 1.419 0.204
H 0.611 -2.178 -2.975
F -1.566 0.671 -3.954
H 1.815 2.756 0.973
H -1.507 -1.895 1.944
F -1.909 1.387 -1.953
H -2.996 1.288 0.203
H 2.038 0.371 -2.086
N 1.370 0.746 3.351
C 0.171 -0.107 0.306
H -1.440 -1.227 -2.630
H -0.372 -1.918 -0.629
H -0.284 -0.299 1.281

Rotational constants (GHz): 0.362, 0.235, 0.197